## Calculated geometry of CC(C)(C)CNC(=O)NCC(F)(F)F, C8H15F3N2O (isolated molecules, Å, at the energy minimum)

Rotational constants (GHz): 1.424, 0.301, 0.290

29
CC(C)(C)CNC(=O)NCC(F)(F)F
C -1.0710 1.3035 0.2736
H 3.6942 0.3406 -2.6909
H -3.0619 0.0620 2.7758
H -2.0954 -1.1140 -0.6455
H -3.1601 -1.4195 0.7205
H 3.5957 0.6071 -0.9362
H -1.1528 -1.5281 2.2605
F 2.8654 -2.1301 -2.5660
C -2.5591 0.8226 2.1783
C -0.6780 -0.7394 1.6753
H -0.0058 -0.1798 2.3251
H -0.6565 0.6477 -1.7042
H 1.2364 -0.0876 -2.5541
H -3.3220 1.4871 1.7684
H -0.4355 1.8899 0.9358
H -1.8418 1.9633 -0.1312
O 1.7281 1.1526 0.2919
H -0.0734 -1.2123 0.9012
C 3.3889 -1.4114 -1.5556
F 2.8210 -1.8491 -0.4332
C 3.1690 0.0677 -1.7774
F 4.6922 -1.6950 -1.4986
H -1.9209 1.4063 2.8430
N 1.7758 0.4027 -1.8617
C -1.7383 0.1739 1.0677
C 1.1230 0.8197 -0.7098
N -0.2336 0.8509 -0.8183
C -2.6580 -0.6333 0.1561
H -3.4256 0.0021 -0.2907